**Calculated bonds broken and formed (gas phase, 298.15 K, bond dissociation enthalpies in kJ/mol, machine-learned potential, ±2 kJ/mol)**

OCCc1sccc1Cl + C → CCO + Cc1sccc1Cl; broken C-C in OCCc1sccc1Cl 304.4, C-H in C 438.0; formed C-C in CCO 363.9, C-H in Cc1sccc1Cl 363.1; ΔH 742.4 - 727.0 = 15.4 kJ/mol

O=C1CC(Cc2ccccc2)CN1Br + N → NC1CC(=O)N(Br)C1 + Cc1ccccc1; broken C-C in O=C1CC(Cc2ccccc2)CN1Br 322.9, N-H in N 448.6; formed C-N in NC1CC(=O)N(Br)C1 357.5, C-H in Cc1ccccc1 374.7; ΔH 771.5 - 732.2 = 39.3 kJ/mol